Conformers, computed (isolated molecules, atoms numbered as in the SMILES, hydrogens last, ±0.004 eV)

**CO[C@](O)(CS)c1ccccc1**

conformer	shape	ΔE (eV)
1	C1-O2-C3-O4 -57°; O2-C3-O4-H16 -73°; O2-C3-C5-S6 68°; C3-C5-S6-H19 -62°; O2-C3-C7-C8 -142°	0.000
2	C1-O2-C3-O4 -59°; O2-C3-O4-H16 -69°; O2-C3-C5-S6 176°; C3-C5-S6-H19 64°; O2-C3-C7-C8 -140°	0.162
3	C1-O2-C3-O4 65°; O2-C3-O4-H16 65°; O2-C3-C5-S6 -54°; C3-C5-S6-H19 -60°; O2-C3-C7-C8 21°	0.166
4	C1-O2-C3-O4 -62°; O2-C3-O4-H16 -54°; O2-C3-C5-S6 -180°; C3-C5-S6-H19 -54°; O2-C3-C7-C8 -134°	0.170

**C#Cc1ncncc1S(=O)(=O)Nc1nnncc1NC(C)=O**

conformer	shape	ΔE (eV)
1	C7-C8-S9-O10 129°; C8-S9-N12-C13 54°; S9-N12-C13-N14 -105°; C17-C18-N19-C20 -10°; C18-N19-C20-C21 178°; hydrogen bond N19-H···O11 2.00 Å	0.000
2	C7-C8-S9-O10 5°; C8-S9-N12-C13 -56°; S9-N12-C13-N14 103°; C17-C18-N19-C20 10°; C18-N19-C20-C21 -176°; hydrogen bond N19-H···O10 2.03 Å	0.000
3	C7-C8-S9-O10 12°; C8-S9-N12-C13 -53°; S9-N12-C13-N14 108°; C17-C18-N19-C20 -25°; C18-N19-C20-C21 -169°; hydrogen bond N19-H···O11 2.10 Å	0.010
4	C7-C8-S9-O10 -124°; C8-S9-N12-C13 163°; S9-N12-C13-N14 -114°; C17-C18-N19-C20 -7°; C18-N19-C20-C21 180°; hydrogen bond N19-H···O11 1.93 Å	0.195
5	C7-C8-S9-O10 -123°; C8-S9-N12-C13 170°; S9-N12-C13-N14 -113°; C17-C18-N19-C20 -9°; C18-N19-C20-C21 176°; hydrogen bond N19-H···O11 1.90 Å	0.196